Reaction energies (calculated, gas phase, 298.15 K, ±3 kJ/mol)

reaction: heat of reaction (kJ/mol)
OOCC=Cc1ccc(F)cc1 + hydrogen chloride, Cl -> OOCCC(Cl)c1ccc(F)cc1: -55.6
OOCC=Cc1ccc(F)cc1 + methane, C -> CC=Cc1ccc(F)cc1 + methyl hydroperoxide, COO: 19.6
OOCC=Cc1ccc(F)cc1 + hydrogen bromide, Br -> OOCCC(Br)c1ccc(F)cc1: -64.3
OOCC=Cc1ccc(F)cc1 + water, O -> OOCCC(O)c1ccc(F)cc1: -41.1